**Calculated electron affinities of radicals (isolated molecules, 298.15 K, machine-learned potential, ±2 kJ/mol)**

radical: anion | electron affinity (kJ/mol)
[C]#CC1CCCC1C(C)(C)C: [C-]#CC1CCCC1C(C)(C)C | 286
CN(C[N+](=O)[O-])C(=O)[CH]F: CN(C[N+](=O)[O-])C(=O)[CH-]F | 205